Calculated enthalpies of isomers of C16H19N5O2 (gas phase, 298.15 K, from a machine-learned potential, ±0.014 eV):

| isomer | relative enthalpy (eV) |
| --- | --- |
| C[C@H](O)c1nnnc(CO[C@H]2C[C@@H]3CC[C@@H]3C[C@H]2C#N)c1C#N | 0.000 |
| C[C@H](O)c1nnnc(CO[C@H]2C[C@H]3CC[C@H]3C[C@@H]2C#N)c1C#N | 0.036 |
| C[C@H](O)c1nnnc(CO[C@H]2C[C@H]3CC[C@@H]3C[C@H]2C#N)c1C#N | 0.358 |
| C[C@H](O)c1nnnc(CO[C@H]2C[C@H]3CC[C@H]3C[C@H]2C#N)c1C#N | 0.009 |